Computed positions (Å) and forces (eV/Å, ±0.009), a distorted molecule. Atoms in the order of the SMILES, hydrogens last

**COC(=O)C(=O)C(=O)[N+](=O)[O-]**

Energy above the relaxed shape: 4.046 eV

14
positions, forces
C -2.116 -1.759 0.109 0.123 17.242 -2.073
O -0.844 -1.453 0.454 5.052 -2.075 -0.520
C -0.301 -0.277 0.209 -2.158 0.014 3.407
O -1.035 0.682 0.246 0.440 1.574 -1.618
C 1.135 -0.019 0.664 2.517 -2.046 0.495
O 1.891 -0.838 1.222 -2.424 2.612 -1.517
C 1.583 1.477 0.324 0.159 -1.939 7.129
O 1.962 2.231 1.240 -1.135 -1.858 -4.254
N 1.551 1.551 -1.065 2.300 10.791 -2.063
O 1.483 0.688 -1.824 -0.763 -4.912 -1.957
O 1.756 2.808 -1.462 -0.788 -3.026 1.255
H -2.327 -1.313 -1.015 0.292 -0.672 2.610
H -2.263 -2.596 -0.015 -2.316 -15.217 -0.979
H -2.690 -1.159 0.789 -1.299 -0.490 0.084